Bond dissociation enthalpy by substituent, calculated (gas phase, 298.15 K, ±2 kJ/mol):

substituent: molecule, product, bond dissociation enthalpy (kJ/mol)
- acetyl: CC(=O)C(c1ccccc1)c1ccc(C)cc1, CC(=O)C(c1cc[c]cc1)c1ccc(C)cc1 + [H], 471.9
- H: Cc1ccc(Cc2ccccc2)cc1, Cc1ccc(Cc2cc[c]cc2)cc1 + [H], 472.0
- formyl: Cc1ccc(C(C=O)c2ccccc2)cc1, Cc1ccc(C(C=O)c2cc[c]cc2)cc1 + [H], 472.6
- ethyl: CCC(c1ccccc1)c1ccc(C)cc1, CCC(c1cc[c]cc1)c1ccc(C)cc1 + [H], 472.2
- propargyl: C#CCC(c1ccccc1)c1ccc(C)cc1, C#CCC(c1cc[c]cc1)c1ccc(C)cc1 + [H], 472.3
- carbamoyl: Cc1ccc(C(C(N)=O)c2ccccc2)cc1, Cc1ccc(C(C(N)=O)c2cc[c]cc2)cc1 + [H], 472.5

- methylthio: CSC(CN)C(=O)O, CSC(CN)C([O])=O + [H], 449.5
- 4-cyanophenyl: N#Cc1ccc(C(CN)C(=O)O)cc1, N#Cc1ccc(C(CN)C([O])=O)cc1 + [H], 463.9
- H: NCCC(=O)O, NCCC([O])=O + [H], 461.5
- mercapto: NCC(S)C(=O)O, NCC(S)C([O])=O + [H], 448.3
- cyanomethyl: N#CCC(CN)C(=O)O, N#CCC(CN)C([O])=O + [H], 460.5
- propynyl: CC#CC(CN)C(=O)O, CC#CC(CN)C([O])=O + [H], 457.1

substituent: molecule | product | bond dissociation enthalpy (kJ/mol)
- cyclopropyl: C#Cc1ccncc1C1CC1 | C#Cc1c[c]ncc1C1CC1 + [H] | 450.6
- chloro: C#Cc1ccncc1Cl | C#Cc1c[c]ncc1Cl + [H] | 454.1
- methylsulfonyl: C#Cc1ccncc1S(C)(=O)=O | C#Cc1c[c]ncc1S(C)(=O)=O + [H] | 451.9
- isopropyl: C#Cc1ccncc1C(C)C | C#Cc1c[c]ncc1C(C)C + [H] | 451.5
- formyl: C#Cc1ccncc1C=O | C#Cc1c[c]ncc1C=O + [H] | 451.8
- ethyl: C#Cc1ccncc1CC | C#Cc1c[c]ncc1CC + [H] | 451.1
- dimethylamino: C#Cc1ccncc1N(C)C | C#Cc1c[c]ncc1N(C)C + [H] | 452.7
- benzyl: C#Cc1ccncc1Cc1ccccc1 | C#Cc1c[c]ncc1Cc1ccccc1 + [H] | 451.1
- cyano: C#Cc1ccncc1C#N | C#Cc1c[c]ncc1C#N + [H] | 453.4
- methoxycarbonyl: C#Cc1ccncc1C(=O)OC | C#Cc1c[c]ncc1C(=O)OC + [H] | 451.6
- trifluoromethyl: C#Cc1ccncc1C(F)(F)F | C#Cc1c[c]ncc1C(F)(F)F + [H] | 452.1
- H: (4-pyridyl)acetylene, C#Cc1ccncc1 | C#Cc1c[c]ncc1 + [H] | 450.3